**Bond dissociation enthalpies, calculated (isolated molecules, 298.15 K, from a machine-learned potential, ±0.019 eV)**

C[Si](C)(C)C#[N+][O-]:

| bond | radicals formed | bond dissociation enthalpy (eV) |
| --- | --- | --- |
| C-Si | C[Si](C)C + [C]#[N+][O-] | 4.868 |
| C-H | [CH2][Si](C)(C)C#[N+][O-] + hydrogen atom ([H]) | 4.417 |
| C-Si | methyl radical ([CH3]) + C[Si](C)C#[N+][O-] | 4.006 |

Cc1ccc(C#[N+][O-])cc1:

| bond | radicals formed | bond dissociation enthalpy (eV) |
| --- | --- | --- |
| C-H | Cc1c[c]c(C#[N+][O-])cc1 + hydrogen atom ([H]) | 4.950 |
| C-H | Cc1[c]cc(C#[N+][O-])cc1 + hydrogen atom ([H]) | 4.900 |
| C-C | Cc1cc[c]cc1 + [C]#[N+][O-] | 4.838 |
| C-C | methyl radical ([CH3]) + [O-][N+]#Cc1cc[c]cc1 | 4.518 |
| C-H | [CH2]c1ccc(C#[N+][O-])cc1 + hydrogen atom ([H]) | 3.842 |

N#CCC#[N+][O-]:

| bond | radicals formed | bond dissociation enthalpy (eV) |
| --- | --- | --- |
| C-C | [C]#N + [CH2]C#[N+][O-] | 4.312 |
| C-C | [CH2]C#N + [C]#[N+][O-] | 3.544 |
| C-H | N#C[CH]C#[N+][O-] + hydrogen atom ([H]) | 3.519 |

NC#[N+][O-]:

| bond | radicals formed | bond dissociation enthalpy (eV) |
| --- | --- | --- |
| C-N | amino radical ([NH2]) + [C]#[N+][O-] | 3.774 |
| N-H | [NH]C#[N+][O-] + hydrogen atom ([H]) | 3.426 |

O=C(O)CC#[N+][O-]:

| bond | radicals formed | bond dissociation enthalpy (eV) |
| --- | --- | --- |
| O-H | [O]C(=O)CC#[N+][O-] + hydrogen atom ([H]) | 4.794 |
| C-O | O=[C]CC#[N+][O-] + hydroxyl radical ([OH]) | 4.759 |
| C-C | [CH2]C(=O)O + [C]#[N+][O-] | 3.816 |
| C-H | O=C(O)[CH]C#[N+][O-] + hydrogen atom ([H]) | 3.567 |
| C-C | O=[C]O + [CH2]C#[N+][O-] | 3.248 |

O=[N+]([O-])c1ccc(C#[N+][O-])cc1:

| bond | radicals formed | bond dissociation enthalpy (eV) |
| --- | --- | --- |
| C-H | O=[N+]([O-])c1[c]cc(C#[N+][O-])cc1 + hydrogen atom ([H]) | 5.035 |
| C-H | O=[N+]([O-])c1c[c]c(C#[N+][O-])cc1 + hydrogen atom ([H]) | 4.993 |
| C-C | O=[N+]([O-])c1cc[c]cc1 + [C]#[N+][O-] | 4.749 |
| C-N | O=[N+][O-] + [O-][N+]#Cc1cc[c]cc1 | 3.130 |